Bonds broken and formed (calculated, isolated molecules, 298.15 K, bond dissociation enthalpies in kcal/mol, ±0.5 kcal/mol):

N#CC1CCN(F)C1 + ClCl (chlorine) -> N#CC1CN(F)CC1Cl + Cl (hydrogen chloride): ΔH -26.4 kcal/mol
  broken: C-H in N#CC1CCN(F)C1 99.4, Cl-Cl in ClCl (chlorine) 57.8
  formed: C-Cl in N#CC1CN(F)CC1Cl 80.6, H-Cl in Cl (hydrogen chloride) 103.0

N#CC1CCNC1 + S (hydrogen sulfide) -> N#CC1CNCC1S + [H][H] (hydrogen): ΔH 12.6 kcal/mol
  broken: C-H in N#CC1CCNC1 98.6, S-H in S (hydrogen sulfide) 90.9
  formed: C-S in N#CC1CNCC1S 72.8, H-H in [H][H] (hydrogen) 104.1

N#CN1CCC(F)C1 + ClCl (chlorine) -> Cl (hydrogen chloride) + N#CN1CC(F)CC1Cl: ΔH -30.4 kcal/mol
  broken: H-C in N#CN1CCC(F)C1 94.1, Cl-Cl in ClCl (chlorine) 57.8
  formed: H-Cl in Cl (hydrogen chloride) 103.0, C-Cl in N#CN1CC(F)CC1Cl 79.3

N#CN1CCC(N)C1 + N (ammonia) -> NC1CCN(N)C1 + C#N (hydrogen cyanide): ΔH 28.3 kcal/mol
  broken: N-C in N#CN1CCC(N)C1 107.9, N-H in N (ammonia) 107.2
  formed: N-N in NC1CCN(N)C1 60.5, C-H in C#N (hydrogen cyanide) 126.3

N#CN1CCCC1 + CCl (chloromethane) -> CC#N (acetonitrile) + ClN1CCCC1: ΔH 14.0 kcal/mol
  broken: C-N in N#CN1CCCC1 108.3, C-Cl in CCl (chloromethane) 83.6
  formed: C-C in CC#N (acetonitrile) 122.3, N-Cl in ClN1CCCC1 55.6